Computed forces (±0.009 eV/Å), one bond to hydrogen stretched or pressed. Atoms in the order of the SMILES, hydrogens last

molecule	bond	relaxed length (Å)	length (Å)	force on H, away from its neighbour (eV/Å)	energy above the relaxed shape (eV)
C#CCC=C=Cc1ccncc1	C12–H21	1.081	0.995	3.923	0.157
CC(=O)C/C=C\[C@H]1C[C@@H]1c1ccc(N)cc1	C9–H27	1.082	0.996	3.828	0.152
Fc1ccc(/C=C/OCc2ccc(Cl)cc2)cc1	C15–H27	1.080	1.403	-4.835	1.054